## Calculated bond lengths and angles (isolated molecules, atoms numbered as in the SMILES, hydrogens last)

### C[C@@H]1C=CCC[C@@H]1C1CCC1

bond: length (Å)
C1-C2: 1.531
C2-C3: 1.504
C3=C4: 1.335
C4-C5: 1.501
C5-C6: 1.524
C6-C7: 1.526
C7-C8: 1.513
C8-C9: 1.547
C9-C10: 1.544
C10-C11: 1.544
C7-C2: 1.537
C11-C8: 1.548
C1-H12: 1.090
C1-H13: 1.090
C1-H14: 1.090
C2-H15: 1.095
C3-H16: 1.085
C4-H17: 1.084
C5-H18: 1.092
C5-H19: 1.095
C6-H20: 1.092
C6-H21: 1.093
C7-H22: 1.098
C8-H23: 1.093
C9-H24: 1.089
C9-H25: 1.091
C10-H26: 1.087
C10-H27: 1.089
C11-H28: 1.092
C11-H29: 1.088

angle: value (degrees)
C1-C2-C3: 110.0
C1-C2-C7: 114.0
C3-C2-C7: 110.4
C2-C3-C4: 124.2
C3-C4-C5: 123.4
C4-C5-C6: 111.5
C5-C6-C7: 110.8
C6-C7-C8: 111.9
C6-C7-C2: 110.6
C8-C7-C2: 112.9
C7-C8-C9: 119.0
C7-C8-C11: 118.7
C9-C8-C11: 88.0
C8-C9-C10: 88.3

### C[C@@H]1C=CCC[C@H]1C1CCC1

bond: length (Å)
C1-C2: 1.530
C2-C3: 1.504
C3=C4: 1.335
C4-C5: 1.500
C5-C6: 1.526
C6-C7: 1.529
C7-C8: 1.517
C8-C9: 1.547
C9-C10: 1.544
C10-C11: 1.544
C7-C2: 1.535
C11-C8: 1.547
C1-H12: 1.090
C1-H13: 1.090
C1-H14: 1.090
C2-H15: 1.096
C3-H16: 1.085
C4-H17: 1.084
C5-H18: 1.092
C5-H19: 1.095
C6-H20: 1.092
C6-H21: 1.092
C7-H22: 1.096
C8-H23: 1.093
C9-H24: 1.088
C9-H25: 1.092
C10-H26: 1.089
C10-H27: 1.087
C11-H28: 1.092
C11-H29: 1.088

angle: value (degrees)
C1-C2-C3: 110.5
C1-C2-C7: 112.2
C3-C2-C7: 111.4
C2-C3-C4: 124.3
C3-C4-C5: 123.2
C4-C5-C6: 111.5
C5-C6-C7: 111.6
C6-C7-C8: 111.4
C6-C7-C2: 110.6
C8-C7-C2: 111.1
C7-C8-C9: 118.6
C7-C8-C11: 118.6
C9-C8-C11: 88.2
C8-C9-C10: 88.3

### C[C@@H]1C=CCC[C@H]1[C@H]1CO1

bond: length (Å)
C1-C2: 1.527
C2-C3: 1.506
C3=C4: 1.334
C4-C5: 1.501
C5-C6: 1.522
C6-C7: 1.526
C7-C8: 1.502
C8-C9: 1.461
C9-O10: 1.430
C7-C2: 1.532
O10-C8: 1.431
C1-H11: 1.089
C1-H12: 1.090
C1-H13: 1.091
C2-H14: 1.098
C3-H15: 1.085
C4-H16: 1.083
C5-H17: 1.092
C5-H18: 1.094
C6-H19: 1.095
C6-H20: 1.090
C7-H21: 1.096
C8-H22: 1.087
C9-H23: 1.082
C9-H24: 1.083

angle: value (degrees)
C1-C2-C3: 110.1
C1-C2-C7: 112.0
C3-C2-C7: 110.8
C2-C3-C4: 124.4
C3-C4-C5: 123.1
C4-C5-C6: 111.2
C5-C6-C7: 110.8
C6-C7-C8: 110.3
C6-C7-C2: 110.6
C8-C7-C2: 111.4
C7-C8-C9: 122.5
C7-C8-O10: 115.9
C9-C8-O10: 59.3
C8-C9-O10: 59.3

### C[C@@H]1C=CCC[C@@H]1CCO

bond: length (Å)
C1-C2: 1.532
C2-C3: 1.505
C3=C4: 1.335
C4-C5: 1.500
C5-C6: 1.524
C6-C7: 1.526
C7-C8: 1.525
C8-C9: 1.513
C9-O10: 1.424
C7-C2: 1.537
C1-H11: 1.090
C1-H12: 1.090
C1-H13: 1.090
C2-H14: 1.095
C3-H15: 1.085
C4-H16: 1.084
C5-H17: 1.095
C5-H18: 1.092
C6-H19: 1.094
C6-H20: 1.092
C7-H21: 1.094
C8-H22: 1.093
C8-H23: 1.093
C9-H24: 1.094
C9-H25: 1.093
O10-H26: 0.958

angle: value (degrees)
C1-C2-C3: 109.6
C1-C2-C7: 114.2
C3-C2-C7: 110.2
C2-C3-C4: 124.2
C3-C4-C5: 123.3
C4-C5-C6: 111.6
C5-C6-C7: 110.9
C6-C7-C8: 111.1
C6-C7-C2: 110.3
C8-C7-C2: 113.8
C7-C8-C9: 114.2
C8-C9-O10: 108.0

### C[C@@H]1C=CCC[C@H]1CCO

bond: length (Å)
C1-C2: 1.529
C2-C3: 1.506
C3=C4: 1.334
C4-C5: 1.499
C5-C6: 1.522
C6-C7: 1.527
C7-C8: 1.528
C8-C9: 1.514
C9-O10: 1.424
C7-C2: 1.534
C1-H11: 1.091
C1-H12: 1.088
C1-H13: 1.090
C2-H14: 1.099
C3-H15: 1.085
C4-H16: 1.083
C5-H17: 1.092
C5-H18: 1.094
C6-H19: 1.095
C6-H20: 1.091
C7-H21: 1.095
C8-H22: 1.091
C8-H23: 1.094
C9-H24: 1.093
C9-H25: 1.093
O10-H26: 0.958

angle: value (degrees)
C1-C2-C3: 108.9
C1-C2-C7: 112.2
C3-C2-C7: 111.6
C2-C3-C4: 124.7
C3-C4-C5: 122.7
C4-C5-C6: 111.0
C5-C6-C7: 111.5
C6-C7-C8: 111.3
C6-C7-C2: 110.0
C8-C7-C2: 111.2
C7-C8-C9: 114.3
C8-C9-O10: 107.8

### C[C@@H]1C=CCC[C@@H]1N(C)C

bond: length (Å)
C1-C2: 1.530
C2-C3: 1.504
C3=C4: 1.333
C4-C5: 1.497
C5-C6: 1.525
C6-C7: 1.526
C7-N8: 1.466
N8-C9: 1.455
N8-C10: 1.455
C7-C2: 1.540
C1-H11: 1.088
C1-H12: 1.089
C1-H13: 1.090
C2-H14: 1.093
C3-H15: 1.084
C4-H16: 1.083
C5-H17: 1.092
C5-H18: 1.095
C6-H19: 1.087
C6-H20: 1.092
C7-H21: 1.108
C9-H22: 1.102
C9-H23: 1.087
C9-H24: 1.088
C10-H25: 1.102
C10-H26: 1.088
C10-H27: 1.086

angle: value (degrees)
C1-C2-C3: 110.1
C1-C2-C7: 113.4
C3-C2-C7: 110.8
C2-C3-C4: 124.4
C3-C4-C5: 122.6
C4-C5-C6: 111.9
C5-C6-C7: 110.5
C6-C7-N8: 112.7
C6-C7-C2: 109.5
N8-C7-C2: 111.2
C7-N8-C9: 110.6
C7-N8-C10: 112.3
C9-N8-C10: 108.3